# Bond strengths, computed (gas phase, 298.15 K, some bonds left out, ±1.8 kJ/mol)

## C=C=CB(O)O

| bond | radicals formed | bond dissociation enthalpy (kJ/mol) |
| --- | --- | --- |
| C-B | [CH]=C=C + O[B]O | 413.3 |
| B-O | C=C=C[B]O + [OH] | 630.1 |
| C-H | [CH]=C=CB(O)O + [H] | 376.3 |
| C-H | C=C=[C]B(O)O + [H] | 362.7 |
| O-H | C=C=CB([O])O + [H] | 490.1 |

## C=C=CC#CC

| bond | radicals formed | bond dissociation enthalpy (kJ/mol) |
| --- | --- | --- |
| C-C | [CH]=C=C + [C]#CC | 480.5 |
| C-C | [C]#CC=C=C + [CH3] | 514.4 |
| C-H | [CH]=C=CC#CC + [H] | 354.7 |
| C-H | C=C=[C]C#CC + [H] | 344.1 |
| C-H | [CH2]C#CC=C=C + [H] | 368.4 |

## C=C=CC#N

| bond | radicals formed | bond dissociation enthalpy (kJ/mol) |
| --- | --- | --- |
| C-C | [CH]=C=C + [C]#N | 456.4 |
| C-H | [CH]=C=CC#N + [H] | 368.7 |
| C-H | C=C=[C]C#N + [H] | 366.8 |

## C=C=CC(=O)OC

| bond | radicals formed | bond dissociation enthalpy (kJ/mol) |
| --- | --- | --- |
| C-C | [CH]=C=C + CO[C]=O | 349.2 |
| C-O | C=C=C[C]=O + C[O] | 415.4 |
| C-H | [CH]=C=CC(=O)OC + [H] | 373.7 |
| C-H | C=C=[C]C(=O)OC + [H] | 389.8 |
| C-H | [CH2]OC(=O)C=C=C + [H] | 414.6 |

## C=C=CC(C)(C)C

| bond | radicals formed | bond dissociation enthalpy (kJ/mol) |
| --- | --- | --- |
| C-C | [CH]=C=C + C[C](C)C | 323.4 |
| C-C | C=C=C[C](C)C + [CH3] | 313.0 |
| C-H | [CH]=C=CC(C)(C)C + [H] | 378.3 |
| C-H | C=C=[C]C(C)(C)C + [H] | 371.0 |
| C-H | [CH2]C(C)(C)C=C=C + [H] | 428.1 |

## C=C=CC(C)=O

| bond | radicals formed | bond dissociation enthalpy (kJ/mol) |
| --- | --- | --- |
| C-C | [CH]=C=C + C[C]=O | 317.7 |
| C-C | C=C=C[C]=O + [CH3] | 360.2 |
| C-H | [CH]=C=CC(C)=O + [H] | 370.4 |
| C-H | C=C=[C]C(C)=O + [H] | 387.0 |
| C-H | [CH2]C(=O)C=C=C + [H] | 403.8 |

## C=C=CC(C)C

| bond | radicals formed | bond dissociation enthalpy (kJ/mol) |
| --- | --- | --- |
| C-C | [CH]=C=C + C[CH]C | 327.0 |
| C-C | C=C=C[CH]C + [CH3] | 317.0 |
| C-H | [CH]=C=CC(C)C + [H] | 377.3 |
| C-H | C=C=[C]C(C)C + [H] | 369.8 |
| C-H | C=C=C[C](C)C + [H] | 352.2 |
| C-H | [CH2]C(C)C=C=C + [H] | 427.7 |

## C=C=CC(F)F

| bond | radicals formed | bond dissociation enthalpy (kJ/mol) |
| --- | --- | --- |
| C-C | [CH]=C=C + F[CH]F | 350.1 |
| C-F | C=C=C[CH]F + [F] | 453.5 |
| C-H | [CH]=C=CC(F)F + [H] | 382.8 |
| C-H | C=C=[C]C(F)F + [H] | 395.1 |
| C-H | C=C=C[C](F)F + [H] | 429.9 |